Calculated deprotonation enthalpies (gas phase, 298.15 K, ±1.9 kJ/mol)

CCNC(=O)NCF

ion formed: atom | deprotonation enthalpy (kJ/mol)
CCNC(=O)[N-]CF: N | 1479.7
CC[N-]C(=O)NCF: N | 1480.8

COOCCCO

COOCCC[O-]: O | 1557.3

OCCSc1nnns1

[O-]CCSc1nnns1: O | 1496.3

CS(=O)CC=N

CS(=O)[CH-]C=N: C | 1473.8
[CH2-]S(=O)CC=N: C | 1546.7

N#CCC=NCCN

N#C[CH-]C=NCCN: C | 1428.7

CC(=O)OC(C)CN

[CH2-]C(=O)OC(C)CN: C | 1538.8
CC(=O)OC(C)C[NH-]: N | 1632.9